Calculated conformers (isolated molecules, atoms numbered as in the SMILES, hydrogens last, from a machine-learned potential, ±0.4 kJ/mol)

**C=C[C@@H](O/C=C\[SiH3])c1ccco1**

conformer: shape, ΔE (kJ/mol)
- 1: C1-C2-C3-O4 -4°; C2-C3-O4-C5 -164°; C3-O4-C5-C6 -170°; C2-C3-C8-C9 -28°, 0.00
- 2: C1-C2-C3-O4 1°; C2-C3-O4-C5 76°; C3-O4-C5-C6 -167°; C2-C3-C8-C9 -16°, 1.43
- 3: C1-C2-C3-O4 124°; C2-C3-O4-C5 -69°; C3-O4-C5-C6 180°; C2-C3-C8-C9 -116°, 2.37
- 4: C1-C2-C3-O4 121°; C2-C3-O4-C5 -69°; C3-O4-C5-C6 -175°; C2-C3-C8-C9 130°, 3.54
- 5: C1-C2-C3-O4 -140°; C2-C3-O4-C5 58°; C3-O4-C5-C6 -179°; C2-C3-C8-C9 123°, 5.31

**C=C[C@@H](O/C=C/[Si](C)(C)C)C(C)(C)C**

- 1: C1-C2-C3-O4 -10°; C2-C3-O4-C5 -81°; C3-O4-C5-C6 6°; C5-C6-Si7-C8 121°; C2-C3-C11-C12 57°, 0.00
- 2: C1-C2-C3-O4 134°; C2-C3-O4-C5 -78°; C3-O4-C5-C6 1°; C5-C6-Si7-C8 2°; C2-C3-C11-C12 -59°, 0.08
- 3: C1-C2-C3-O4 -9°; C2-C3-O4-C5 -76°; C3-O4-C5-C6 176°; C5-C6-Si7-C8 121°; C2-C3-C11-C12 175°, 2.20
- 4: C1-C2-C3-O4 124°; C2-C3-O4-C5 -72°; C3-O4-C5-C6 172°; C5-C6-Si7-C8 117°; C2-C3-C11-C12 60°, 2.69

**C=C[C@@H](O/C=C\[Si](C)(C)C)C(C)(C)C**

- 1: C1-C2-C3-O4 -8°; C2-C3-O4-C5 -78°; C3-O4-C5-C6 174°; C5-C6-Si7-C8 -60°; C2-C3-C11-C12 173°, 0.00
- 2: C1-C2-C3-O4 124°; C2-C3-O4-C5 -72°; C3-O4-C5-C6 168°; C5-C6-Si7-C8 60°; C2-C3-C11-C12 -61°, 1.61
- 3: C1-C2-C3-O4 124°; C2-C3-O4-C5 -72°; C3-O4-C5-C6 164°; C5-C6-Si7-C8 -178°; C2-C3-C11-C12 59°, 1.68
- 4: C1-C2-C3-O4 127°; C2-C3-O4-C5 -68°; C3-O4-C5-C6 177°; C5-C6-Si7-C8 99°; C2-C3-C11-C12 -58°, 5.17

**C=C[C@@H](O/C=C\[Si](C)(C)C)OC(F)(F)F**

- 1: C1-C2-C3-O4 10°; C2-C3-O4-C5 -163°; C3-O4-C5-C6 -155°; C5-C6-Si7-C8 -63°; C2-C3-O11-C12 114°, 0.00
- 2: C1-C2-C3-O4 125°; C2-C3-O4-C5 -170°; C3-O4-C5-C6 -175°; C5-C6-Si7-C8 59°; C2-C3-O11-C12 107°, 0.03
- 3: C1-C2-C3-O4 127°; C2-C3-O4-C5 -169°; C3-O4-C5-C6 -163°; C5-C6-Si7-C8 59°; C2-C3-O11-C12 107°, 0.06
- 4: C1-C2-C3-O4 4°; C2-C3-O4-C5 -169°; C3-O4-C5-C6 174°; C5-C6-Si7-C8 178°; C2-C3-O11-C12 105°, 0.39
- 5: C1-C2-C3-O4 1°; C2-C3-O4-C5 -169°; C3-O4-C5-C6 -177°; C5-C6-Si7-C8 177°; C2-C3-O11-C12 -48°, 2.88

**C=C[C@@H](O/C=C/[Si](C)(C)C)c1ccco1**

- 1: C1-C2-C3-O4 128°; C2-C3-O4-C5 -166°; C3-O4-C5-C6 -2°; C5-C6-Si7-C8 118°; C2-C3-C11-C12 -85°, 0.00
- 2: C1-C2-C3-O4 1°; C2-C3-O4-C5 -168°; C3-O4-C5-C6 0°; C5-C6-Si7-C8 119°; C2-C3-C11-C12 -72°, 0.45
- 3: C1-C2-C3-O4 123°; C2-C3-O4-C5 -165°; C3-O4-C5-C6 2°; C5-C6-Si7-C8 3°; C2-C3-C11-C12 117°, 2.09
- 4: C1-C2-C3-O4 124°; C2-C3-O4-C5 -70°; C3-O4-C5-C6 179°; C5-C6-Si7-C8 121°; C2-C3-C11-C12 -112°, 5.57

**C=C[C@@H](O/C=C\c1ccc(C#N)cc1)C(=C)C**

- 1: C1-C2-C3-O4 4°; C2-C3-O4-C5 -168°; C3-O4-C5-C6 -170°; C5-C6-C7-C8 6°; C2-C3-C15-C16 111°, 0.00
- 2: C1-C2-C3-O4 128°; C2-C3-O4-C5 -164°; C3-O4-C5-C6 -170°; C5-C6-C7-C8 -6°; C2-C3-C15-C16 -106°, 2.95
- 3: C1-C2-C3-O4 122°; C2-C3-O4-C5 -73°; C3-O4-C5-C6 178°; C5-C6-C7-C8 -4°; C2-C3-C15-C16 11°, 4.14
- 4: C1-C2-C3-O4 123°; C2-C3-O4-C5 -71°; C3-O4-C5-C6 -178°; C5-C6-C7-C8 -5°; C2-C3-C15-C16 10°, 4.21